**Isomers, computed (gas phase, 298.15 K, ±0.9 kJ/mol)**

C7H9N3:

| isomer | relative enthalpy (kJ/mol) |
| --- | --- |
| N#C[C@H]1CCC[C@H](C#N)N1 | 0.0 |
| N#C[C@H]1CCC[C@@H](C#N)N1 | 7.6 |

C8H10ClFN4:

| isomer | relative enthalpy (kJ/mol) |
| --- | --- |
| Fc1ncc(N[C@H]2CCC[C@H]2Cl)nn1 | 0.0 |
| Fc1ncc(N[C@H]2CCC[C@@H]2Cl)nn1 | 7.4 |